Conformers, computed (isolated molecules, atoms numbered as in the SMILES, hydrogens last, from a machine-learned potential, ±0.1 kcal/mol)

**CP(C)OC[C@H]1CCNCN1**

| conformer | shape | ΔE (kcal/mol) |
| --- | --- | --- |
| 1 | C1-P2-O4-C5 100°; P2-O4-C5-C6 161°; O4-C5-C6-C7 179°; C5 on C6 equatorial | 0.00 |
| 2 | C1-P2-O4-C5 164°; P2-O4-C5-C6 -165°; O4-C5-C6-C7 -63°; C5 on C6 equatorial | 0.43 |
| 3 | C1-P2-O4-C5 -102°; P2-O4-C5-C6 177°; O4-C5-C6-C7 -65°; C5 on C6 equatorial | 0.48 |
| 4 | C1-P2-O4-C5 -163°; P2-O4-C5-C6 -179°; O4-C5-C6-C7 59°; C5 on C6 equatorial | 1.68 |
| 5 | C1-P2-O4-C5 -44°; P2-O4-C5-C6 -158°; O4-C5-C6-C7 66°; C5 on C6 equatorial | 2.14 |

**CC(=O)O[C@H](C=O)CC1CC1**

| conformer | shape | ΔE (kcal/mol) |
| --- | --- | --- |
| 1 | C1-C2-O4-C5 -178°; C2-O4-C5-C6 -66°; O4-C5-C6-O7 172°; O4-C5-C8-C9 61°; C5-C8-C9-C10 157° | 0.00 |
| 2 | C1-C2-O4-C5 173°; C2-O4-C5-C6 -72°; O4-C5-C6-O7 -7°; O4-C5-C8-C9 -66°; C5-C8-C9-C10 -82° | 0.14 |
| 3 | C1-C2-O4-C5 174°; C2-O4-C5-C6 -73°; O4-C5-C6-O7 -6°; O4-C5-C8-C9 -69°; C5-C8-C9-C10 85° | 0.63 |
| 4 | C1-C2-O4-C5 -180°; C2-O4-C5-C6 -151°; O4-C5-C6-O7 -173°; O4-C5-C8-C9 54°; C5-C8-C9-C10 87° | 0.66 |
| 5 | C1-C2-O4-C5 -178°; C2-O4-C5-C6 -160°; O4-C5-C6-O7 -158°; O4-C5-C8-C9 51°; C5-C8-C9-C10 -89° | 0.88 |

**CCOc1cc(N)c(NN)c([C@H](O)[C@]2(N)CC[C@H]3CC[C@H]3C2)c1**

| conformer | shape | ΔE (kcal/mol) |
| --- | --- | --- |
| 1 | C1-C2-O3-C4 180°; C2-O3-C4-C5 0°; C5-C6-N7-H30 150°; C6-C8-N9-N10 71°; C8-N9-N10-H33 74°; hydrogen bond N9-H···N15 2.17 Å; hydrogen bond O13-H···N15 2.15 Å | 0.00 |
| 2 | C1-C2-O3-C4 -180°; C2-O3-C4-C5 179°; C5-C6-N7-H30 32°; C6-C8-N9-N10 97°; C8-N9-N10-H33 -47°; hydrogen bond N9-H···O13 2.22 Å | 0.85 |
| 3 | C1-C2-O3-C4 -180°; C2-O3-C4-C5 180°; C5-C6-N7-H30 -26°; C6-C8-N9-N10 88°; C8-N9-N10-H33 44°; C12 on C14 equatorial; N15 on C14 axial; C19 on C18 axial; C20 on C21 axial; hydrogen bond N9-H···N15 2.04 Å | 1.05 |
| 4 | C1-C2-O3-C4 177°; C2-O3-C4-C5 4°; C5-C6-N7-H30 149°; C6-C8-N9-N10 61°; C8-N9-N10-H33 -161°; C12 on C14 equatorial; N15 on C14 axial; C19 on C18 axial; C20 on C21 axial; hydrogen bond O13-H···N15 2.07 Å | 2.39 |
| 5 | C1-C2-O3-C4 79°; C2-O3-C4-C5 -178°; C5-C6-N7-H30 -145°; C6-C8-N9-N10 -62°; C8-N9-N10-H33 -157° | 3.07 |

**CCOc1cc(N)c(NN)c([C@H](O)[C@]2(N)CC[C@@H]3CC[C@H]3C2)c1**

| conformer | shape | ΔE (kcal/mol) |
| --- | --- | --- |
| 1 | C1-C2-O3-C4 -179°; C2-O3-C4-C5 -1°; C5-C6-N7-H30 -158°; C6-C8-N9-N10 95°; C8-N9-N10-H33 -170°; C12 on C14 axial; N15 on C14 equatorial; C19 on C18 equatorial; C20 on C21 equatorial; hydrogen bond N9-H···N15 2.09 Å | 0.00 |
| 2 | C1-C2-O3-C4 -180°; C2-O3-C4-C5 0°; C5-C6-N7-H30 -34°; C6-C8-N9-N10 -101°; C8-N9-N10-H33 -29°; C12 on C14 axial; N15 on C14 equatorial; C19 on C18 equatorial; C20 on C21 equatorial | 6.30 |
| 3 | C1-C2-O3-C4 -75°; C2-O3-C4-C5 172°; C5-C6-N7-H30 -14°; C6-C8-N9-N10 -62°; C8-N9-N10-H33 -172° | 6.55 |

**C[Si](C)(C)CC(=O)C[C@H](O)c1ccncc1**

| conformer | shape | ΔE (kcal/mol) |
| --- | --- | --- |
| 1 | C1-Si2-C5-C6 -171°; Si2-C5-C6-O7 -81°; C5-C6-C8-C9 -163°; C6-C8-C9-O10 -63°; C8-C9-O10-H31 58°; hydrogen bond O10-H···O7 2.00 Å | 0.00 |
| 2 | C1-Si2-C5-C6 -171°; Si2-C5-C6-O7 -80°; C5-C6-C8-C9 -160°; C6-C8-C9-O10 -63°; C8-C9-O10-H31 58°; hydrogen bond O10-H···O7 1.99 Å | 0.01 |
| 3 | C1-Si2-C5-C6 180°; Si2-C5-C6-O7 -83°; C5-C6-C8-C9 -158°; C6-C8-C9-O10 -165°; C8-C9-O10-H31 178° | 1.12 |
| 4 | C1-Si2-C5-C6 69°; Si2-C5-C6-O7 -81°; C5-C6-C8-C9 161°; C6-C8-C9-O10 61°; C8-C9-O10-H31 -52°; hydrogen bond O10-H···O7 1.94 Å | 2.11 |

**NCc1cc([SiH3])no1**

| conformer | shape | ΔE (kcal/mol) |
| --- | --- | --- |
| 1 | H9-N1-C2-C3 57°; N1-C2-C3-C4 -115° | 0.00 |
| 2 | H9-N1-C2-C3 -172°; N1-C2-C3-C4 14° | 0.08 |
| 3 | H9-N1-C2-C3 -172°; N1-C2-C3-C4 12° | 0.35 |